Calculated electron affinities of radicals (isolated molecules, 298.15 K, machine-learned potential, ±0.6 kcal/mol)

radical: anion | electron affinity (kcal/mol)
CN(C)C1=CC(N(C)C)=N[N]1: CN(C)c1cc(N(C)C)[n-]n1 | 40.9
[O]C(=O)c1cccc(OP(=O)(O)O)c1: O=C([O-])c1cccc(OP(=O)(O)O)c1 | 91.1
[O]P(=O)(O)Oc1cccc(C(=O)O)c1: O=C(O)c1cccc(OP(=O)([O-])O)c1 | 111.2